## Conformers (calculated, gas phase, atoms numbered as in the SMILES, hydrogens last, from a machine-learned potential, ±0.4 kJ/mol)

### C[C@@](O)(c1nnc[nH]1)[C@](O)(OC/C=C\[N+](=O)[O-])C1CCCC1

conformer: shape | relative energy (kJ/mol)
1: C1-C2-O3-H26 127°; C1-C2-C4-N5 -126°; C1-C2-C9-O10 67°; C2-C9-O10-H29 43°; C2-C9-O11-C12 103°; hydrogen bond O3-H···N5 2.01 Å; hydrogen bond N8-H···O16 1.93 Å; hydrogen bond O10-H···O3 2.02 Å | 0.00
2: C1-C2-O3-H26 -155°; C1-C2-C4-N5 76°; C1-C2-C9-O10 -71°; C2-C9-O10-H29 -32°; C2-C9-O11-C12 102°; hydrogen bond O3-H···O11 2.02 Å; hydrogen bond O10-H···N5 1.84 Å | 3.99
3: C1-C2-O3-H26 122°; C1-C2-C4-N5 -120°; C1-C2-C9-O10 64°; C2-C9-O10-H29 49°; C2-C9-O11-C12 173°; hydrogen bond O3-H···N5 2.08 Å; hydrogen bond O10-H···O3 2.15 Å | 14.84
4: C1-C2-O3-H26 -75°; C1-C2-C4-N5 48°; C1-C2-C9-O10 179°; C2-C9-O10-H29 -47°; C2-C9-O11-C12 160°; hydrogen bond O3-H···O11 2.11 Å; hydrogen bond O10-H···O3 2.21 Å | 15.87
5: C1-C2-O3-H26 -49°; C1-C2-C4-N5 64°; C1-C2-C9-O10 -52°; C2-C9-O10-H29 -43°; C2-C9-O11-C12 160°; hydrogen bond O10-H···N5 1.95 Å | 15.95

### O=C=C/C=C/CF

1: C2-C3-C4-C5 179°; C4-C5-C6-F7 -116° | 0.00
2: C2-C3-C4-C5 -3°; C4-C5-C6-F7 118° | 6.12

### O=C=C/C=C\CF

1: C2-C3-C4-C5 -179°; C4-C5-C6-F7 -122° | 0.00
2: C2-C3-C4-C5 -21°; C4-C5-C6-F7 77° | 4.90
3: C2-C3-C4-C5 33°; C4-C5-C6-F7 143° | 5.06